Conformers, calculated (gas phase, atoms numbered as in the SMILES, hydrogens last, ±0.1 kcal/mol):

CCO[C@@H]1Sc2c(NC(C)=O)nsc21:

conformer: shape, relative energy (kcal/mol)
1: C1-C2-O3-C4 -172°; C2-O3-C4-S5 62°; C6-C7-N8-C9 -5°; C7-N8-C9-C10 -177°, 0.00
2: C1-C2-O3-C4 -179°; C2-O3-C4-S5 -73°; C6-C7-N8-C9 -2°; C7-N8-C9-C10 -177°, 1.04
3: C1-C2-O3-C4 178°; C2-O3-C4-S5 -73°; C6-C7-N8-C9 -1°; C7-N8-C9-C10 178°, 1.05

CCO[C@@H]1c2c[nH]cc2[C@@H](O)[C@@H]1N:

1: C1-C2-O3-C4 -179°; C2-O3-C4-C5 -72°; C9-C10-O11-H24 172°; C10-C12-N13-H26 -81°, 0.00
2: C1-C2-O3-C4 -66°; C2-O3-C4-C5 -62°; C9-C10-O11-H24 173°; C10-C12-N13-H26 -81°, 1.26
3: C1-C2-O3-C4 -178°; C2-O3-C4-C5 43°; C9-C10-O11-H24 176°; C10-C12-N13-H26 154°, 2.46

CCO[C@@H]1c2c[nH]cc2[C@@H](O)[C@H]1N:

1: C1-C2-O3-C4 -177°; C2-O3-C4-C5 -73°; C9-C10-O11-H24 137°; C10-C12-N13-H26 158°; hydrogen bond O11-H···N13 2.06 Å, 0.00
2: C1-C2-O3-C4 -176°; C2-O3-C4-C5 -69°; C9-C10-O11-H24 51°; C10-C12-N13-H26 172°, 1.07
3: C1-C2-O3-C4 -178°; C2-O3-C4-C5 -76°; C9-C10-O11-H24 -37°; C10-C12-N13-H26 175°, 1.36
4: C1-C2-O3-C4 171°; C2-O3-C4-C5 43°; C9-C10-O11-H24 136°; C10-C12-N13-H26 -88°; hydrogen bond O11-H···N13 2.04 Å, 1.36
5: C1-C2-O3-C4 175°; C2-O3-C4-C5 -168°; C9-C10-O11-H24 11°; C10-C12-N13-H26 -76°, 1.40